Computed geometry (isolated molecules, Å, at the energy minimum)

**CC(=O)c1nnncc1[C@H](C)/C=N\O, C8H10N4O2**

Rotational constants (GHz): 0.875, 0.615, 0.490

24
CC(=O)c1nnncc1[C@H](C)/C=N\O C8H10N4O2
N 0.7183 -1.9110 -2.1676
C -2.3958 -0.1205 0.5194
H 3.2829 -0.0772 1.5559
C -1.2054 0.6012 -0.1130
H 2.5956 -0.0396 3.2090
H -2.0756 -0.6707 1.4001
H -2.6733 1.3724 -1.6402
C 2.5481 -0.5101 2.2325
O 0.3667 2.3092 -1.3947
H 2.7831 -1.5705 2.3056
N -0.9341 2.2809 -1.9141
H -0.9310 -0.7583 -2.4964
C 0.9168 -0.8180 0.2743
C -0.1700 -1.0044 -1.7670
C -1.6524 1.4356 -1.2832
C 1.1641 -0.3399 1.6820
C -0.1452 -0.3950 -0.5189
H 0.7923 2.9750 -1.9399
N 1.8192 -1.7067 -0.1675
H -3.1531 0.6017 0.8213
O 0.2548 0.1405 2.3257
H -0.7701 1.2726 0.6244
N 1.7110 -2.2501 -1.3598
H -2.8469 -0.8173 -0.1880

**CCc1cccc(CCCO)c1, C11H16O**

Rotational constants (GHz): 1.227, 0.657, 0.477

28
CCc1cccc(CCCO)c1 C11H16O
H 1.1167 -1.2892 -1.0964
C -2.6464 0.5314 -0.2949
H 0.6441 -3.8360 0.4997
H 1.8091 3.8196 -0.9893
C -0.8518 -0.7281 0.7238
H 0.9354 2.8663 1.1388
H -2.7528 -1.5606 0.1734
C -0.5768 1.6480 0.2615
H -0.3252 3.7660 0.3151
H 0.4963 -1.8368 1.9511
H 0.9156 0.3935 1.1620
H 1.8016 2.0550 -1.0723
C -0.0869 0.4368 0.7503
C -0.2853 -2.0309 1.2175
H -3.6507 0.5706 -0.6936
H -2.2672 2.6174 -0.6378
C 1.1676 2.9390 -1.0003
H -0.4794 -3.1080 -0.6460
C 0.2988 -2.8860 0.0879
H 1.8244 -2.8832 -1.4174
H 3.2203 -1.5691 -0.1326
C -1.8676 1.6837 -0.2624
C 0.2973 2.8723 0.2538
H -1.0690 -2.6022 1.7172
H 0.5478 2.9769 -1.8957
C -2.1409 -0.6673 0.1933
C 1.4509 -2.2213 -0.6317
O 2.4740 -1.9576 0.3249

**COC[C@H]1C[C@H]1S, C5H10OS**

Rotational constants (GHz): 3.296, 1.425, 1.096

17
COC[C@H]1C[C@H]1S C5H10OS
H 0.6633 -1.8995 -0.0817
O -1.0134 -0.1534 1.1034
C 0.6367 -0.8732 -0.4216
H -2.4628 0.4489 2.3769
C 1.5177 -0.5217 -1.5843
S 1.8977 1.6324 0.1881
C -0.6904 -0.2049 -0.2719
H -3.0631 -0.1157 0.8023
H -0.6542 0.8077 -0.6875
H -2.2829 1.4759 0.9363
H 2.0876 -1.3041 -2.0608
H 2.7211 -0.6589 0.2630
H -1.4606 -0.7669 -0.8146
C -2.2716 0.4465 1.3077
C 1.9124 -0.1069 -0.1914
H 1.2914 1.5306 1.3777
H 1.1712 0.2632 -2.2414

**COC[C@H]1C[C@@H]1S, C5H10OS**

Rotational constants (GHz): 4.771, 0.998, 0.870

17
COC[C@H]1C[C@@H]1S C5H10OS
C 1.7783 -1.0471 -0.6342
O -1.3890 0.6465 0.2805
H 2.2463 -0.2579 -1.2043
H -1.5239 2.6534 -0.2199
H -2.6678 1.5804 -1.0559
H 0.3107 1.1914 -0.7560
C -0.3907 0.3499 -0.6711
C -2.1525 1.7642 -0.1081
H -0.8480 0.2015 -1.6577
H 2.1242 -2.0449 -0.8556
H 0.5948 -1.8089 2.7228
C 0.3388 -0.8809 -0.2426
C 1.4146 -0.7403 0.7936
H -2.8882 1.9429 0.6702
H 1.6199 0.2623 1.1407
H -0.2560 -1.7815 -0.1866
S 1.6885 -2.0310 1.9840